Geometry and vibrations, calculated (gas phase, Å, at the energy minimum):

N[C@]1(F)[C@H](C(F)F)C[C@H]2CCCC[C@H]21, C10H16F3N

30
N[C@]1(F)[C@H](C(F)F)C[C@H]2CCCC[C@H]21 C10H16F3N
C -1.0254 -1.3843 -1.2014
H -0.0149 2.9283 1.4849
C 0.3393 0.3134 3.0694
F -0.2481 -0.3513 4.1046
H 1.6765 -0.0233 0.4667
C -0.0229 -1.2119 -0.0585
H 2.0639 -0.0420 -1.8131
C 0.1169 0.3374 -2.6025
F -1.2327 1.4033 -0.0696
H 1.5187 1.5873 -1.5223
H 0.4236 -1.7880 -2.7459
H -1.7746 -1.4407 1.2171
H 1.0130 2.7187 0.2302
H 0.5736 1.3210 3.4023
H -1.4211 -2.4018 -1.1656
F 1.5182 -0.3228 2.8259
C -0.0656 1.0829 0.6836
H -0.7141 1.0253 -2.4434
C -0.4031 -1.0942 -2.5602
H 0.5425 0.5604 -3.5820
H -1.1369 -1.2558 -3.3508
N 0.6145 2.2709 1.0438
C 0.7714 0.1064 -0.1294
C -0.5778 0.2588 1.8691
C -0.7236 -1.1776 1.3203
H -0.2802 -1.8879 2.0148
H -1.5302 0.6737 2.1997
C 1.1855 0.5458 -1.5338
H 0.6821 -2.0444 -0.1050
H -1.8683 -0.7076 -1.0490

Harmonic vibrations (cm^-1): 48, 87, 104, 170, 176, 193, 236, 262, 300, 322, 336, 349, 376, 413, 444, 469, 514, 552, 622, 641, 694, 742, 750, 802, 827, 844, 867, 879, 915, 930, 950, 972, 994, 1030, 1043, 1067, 1087, 1095, 1106, 1128, 1145, 1170, 1174, 1198, 1214, 1261, 1275, 1289, 1315, 1317, 1330, 1338, 1349, 1353, 1376, 1378, 1391, 1393, 1399, 1404, 1428, 1433, 1487, 1494, 1497, 1505, 1509, 1670, 3012, 3019, 3035, 3042, 3044, 3055, 3072, 3074, 3076, 3085, 3086, 3097, 3123, 3131, 3517, 3602
Zero-point energy: 162.2 kcal/mol
Entropy at 298.15 K (vibrations below 60 cm^-1 counted as 60): 457.7 J/(mol K)
Rotational constants (GHz): 1.273, 0.496, 0.447

N[C@]1(F)[C@H](C(F)F)C[C@@H]2CCCC[C@H]21, C10H16F3N

30
N[C@]1(F)[C@H](C(F)F)C[C@@H]2CCCC[C@H]21 C10H16F3N
H 1.9531 -1.5440 0.6345
C -1.3015 1.5581 2.4747
C -1.0117 1.1343 -0.0359
H 0.7428 -2.5684 -1.9766
F -1.5653 0.9349 3.6562
H 0.3038 -0.4251 2.1903
H 0.8201 1.2221 -2.3070
F -2.2287 2.5521 2.3501
H 2.4318 -2.6859 -1.5195
C -1.4353 0.5724 1.3465
C 1.7924 -0.6928 -2.0450
H 1.0508 0.7486 0.1270
H -1.1055 -1.4717 2.0785
C -0.0788 -1.0512 0.1721
H 2.0510 -0.8052 -3.0985
H -0.2619 -0.1570 -2.4644
H -1.6079 3.0540 0.1784
H -0.4624 2.8176 -0.9797
H -2.4893 0.3029 1.2854
H -0.3206 2.0243 2.5459
H 2.6554 -0.2321 -1.5548
H -0.9124 -1.4922 -0.3861
H 0.9148 -2.9525 0.4554
C 0.5848 0.2364 -1.8986
C 1.5400 -2.0657 -1.4211
C 0.2101 0.3174 -0.4314
C -0.5606 -0.6802 1.5696
C 1.1277 -1.9623 0.0487
N -0.7792 2.5291 -0.0645
F -2.0577 0.7819 -0.9302

Harmonic vibrations (cm^-1): 37, 94, 109, 142, 184, 238, 256, 257, 297, 326, 350, 363, 375, 433, 455, 466, 504, 529, 557, 576, 630, 673, 780, 820, 835, 854, 878, 897, 910, 941, 963, 975, 1024, 1057, 1070, 1078, 1084, 1111, 1121, 1131, 1140, 1159, 1187, 1212, 1233, 1246, 1280, 1289, 1290, 1313, 1327, 1333, 1346, 1350, 1370, 1376, 1380, 1385, 1390, 1413, 1422, 1447, 1490, 1493, 1496, 1502, 1508, 1669, 2998, 3009, 3018, 3020, 3026, 3032, 3032, 3072, 3077, 3080, 3088, 3089, 3115, 3121, 3523, 3613
Zero-point energy: 162.0 kcal/mol
Entropy at 298.15 K (vibrations below 60 cm^-1 counted as 60): 457.4 J/(mol K)
Rotational constants (GHz): 1.275, 0.453, 0.376

O/N=C/C[C@H]1CC[C@@H]2CCCN[C@H]2C1, C11H20N2O

34
O/N=C/C[C@H]1CC[C@@H]2CCCN[C@H]2C1 C11H20N2O
H -2.7450 0.3014 -1.8202
H 2.4482 0.4749 2.5710
H 1.0009 -2.2881 -0.4456
C 1.5649 -0.2184 -0.5264
H 3.5934 1.6387 0.0053
C -0.7655 0.4877 0.0885
C 2.4891 1.2528 1.7917
C -0.4248 -1.2496 -1.6791
H 0.6135 -0.5605 1.3497
H 3.6494 -0.7008 -0.8102
H 2.9693 -1.2663 0.7082
C -1.3459 -0.7643 -0.5625
N -4.3308 0.9366 -0.0224
H -5.5730 1.9128 0.9670
C 0.6460 0.2512 0.5978
H -3.1014 -1.4146 -1.6183
H -1.4050 0.8212 0.9105
N 1.1847 1.4740 1.1784
H -0.8249 -2.1671 -2.1164
H 2.8128 2.1796 2.2647
H -1.4006 -1.5542 0.1973
H -3.9109 -0.8948 0.7888
C 3.4814 0.8234 0.7226
H -0.7413 1.3013 -0.6433
H 1.5876 0.5871 -1.2703
H 0.5349 1.8328 1.8665
H 1.6445 -1.7871 -1.9995
C 2.9782 -0.4252 0.0061
H -0.4144 -0.4962 -2.4739
C -2.7581 -0.5162 -1.0978
O -5.1825 1.0455 1.0915
C -3.7296 -0.1852 -0.0171
H 4.4573 0.6407 1.1748
C 0.9976 -1.4733 -1.1776

Harmonic vibrations (cm^-1): 44, 50, 86, 139, 144, 195, 215, 253, 285, 334, 337, 355, 364, 396, 418, 439, 445, 472, 520, 550, 590, 614, 776, 803, 841, 863, 867, 890, 915, 920, 940, 961, 969, 997, 1023, 1028, 1064, 1075, 1080, 1086, 1123, 1133, 1156, 1167, 1174, 1185, 1207, 1223, 1230, 1270, 1277, 1288, 1297, 1301, 1314, 1324, 1337, 1359, 1372, 1374, 1378, 1383, 1390, 1402, 1412, 1425, 1442, 1480, 1483, 1486, 1490, 1492, 1497, 1503, 1510, 1706, 2880, 2930, 2990, 3001, 3007, 3012, 3016, 3018, 3027, 3039, 3062, 3063, 3065, 3070, 3082, 3088, 3090, 3107, 3516, 3846
Zero-point energy: 192.8 kcal/mol
Entropy at 298.15 K (vibrations below 60 cm^-1 counted as 60): 476.0 J/(mol K)
Rotational constants (GHz): 1.312, 0.332, 0.275

O/N=C/C[C@H]1CC[C@@H]2CCCN[C@@H]2C1, C11H20N2O

34
O/N=C/C[C@H]1CC[C@@H]2CCCN[C@@H]2C1 C11H20N2O
H -0.6784 -3.3342 0.2792
C -2.1055 2.4493 0.6479
C -0.2467 2.8846 -0.9598
H 2.0722 1.4422 -0.4784
C 1.2958 -3.3601 1.0305
H 0.9707 1.1935 0.8695
H -0.1331 -1.0675 1.1909
H 1.6243 -0.8708 -1.2804
H 0.6873 3.4249 -1.1272
C 0.2796 -2.8512 0.0668
C 0.1006 -1.3338 0.1552
N 2.3458 -3.9403 0.6051
H -2.5571 0.4763 0.8725
H -2.5198 2.6825 1.6285
H -1.1276 4.3431 0.3678
H -0.8654 -1.1983 -1.7556
C -1.0639 -0.8885 -0.7244
H 0.5780 -3.1371 -0.9433
H -0.1519 3.1310 1.1876
H -1.9840 -1.3960 -0.4165
H -0.9321 3.1756 -1.7617
H 3.9110 -4.7337 1.2352
O 3.1685 -4.3213 1.6811
H 1.1491 -3.2177 2.1001
N -1.7520 1.0342 0.6171
C -1.2853 0.6185 -0.7039
H 0.2510 1.1292 -2.0844
C 1.3671 -0.5880 -0.2530
C 1.1640 0.9201 -0.1691
H -2.0334 0.8716 -1.4747
C 0.0010 1.3778 -1.0468
H -2.8707 2.6945 -0.1065
H 2.2062 -0.8947 0.3739
C -0.8653 3.2841 0.3769

Harmonic vibrations (cm^-1): 39, 55, 90, 144, 150, 179, 244, 250, 282, 318, 325, 342, 367, 392, 411, 433, 471, 495, 549, 588, 636, 675, 771, 792, 818, 858, 868, 879, 907, 913, 942, 953, 965, 994, 1000, 1041, 1054, 1067, 1074, 1088, 1102, 1119, 1140, 1153, 1171, 1184, 1206, 1210, 1256, 1270, 1279, 1284, 1288, 1303, 1332, 1345, 1348, 1355, 1358, 1373, 1384, 1390, 1401, 1405, 1409, 1428, 1441, 1473, 1483, 1488, 1490, 1494, 1496, 1502, 1511, 1706, 2908, 2927, 3003, 3004, 3008, 3021, 3024, 3026, 3036, 3045, 3052, 3067, 3072, 3081, 3085, 3087, 3095, 3109, 3514, 3846
Zero-point energy: 193.0 kcal/mol
Entropy at 298.15 K (vibrations below 60 cm^-1 counted as 60): 473.6 J/(mol K)
Rotational constants (GHz): 1.709, 0.301, 0.286

C[S@](=O)CC[C@H](Br)Cc1ccccc1, C11H15BrOS

29
C[S@](=O)CC[C@H](Br)Cc1ccccc1 C11H15BrOS
S 2.0614 0.6135 -1.4684
O 2.4056 0.8183 -0.0365
H 1.1641 -0.7789 0.9813
C -1.3597 2.3807 1.4227
H 4.1844 -0.3928 -1.8349
C 1.4863 -1.0903 -1.6556
H 1.3253 -1.2322 -2.7256
H -4.4647 1.4134 0.4822
H -0.4637 -0.4498 -1.0113
Br 1.2513 -3.2357 0.9484
C -0.8621 -1.3942 1.4360
H -0.3241 -2.1837 -1.2584
H 2.2805 -1.7588 -1.3182
H -3.1481 3.4639 0.9281
C 0.1995 -1.3088 -0.8699
H -0.7754 3.2697 1.6132
C -0.7693 1.1303 1.5599
H 4.1454 1.3327 -2.2876
H -1.5603 -2.1624 1.0982
H 3.4144 0.1236 -3.3750
C 3.6141 0.3862 -2.3375
C -3.4296 1.3397 0.7850
C 0.4213 -1.4848 0.6241
C -2.8344 0.0887 0.9174
H -0.6302 -1.6074 2.4801
H -3.4109 -0.8050 0.7145
C -2.6920 2.4900 1.0364
H 0.2732 1.0662 1.8425
C -1.5022 -0.0322 1.3089

Harmonic vibrations (cm^-1): 20, 32, 43, 59, 75, 120, 170, 183, 210, 218, 234, 296, 337, 346, 362, 380, 409, 478, 519, 550, 628, 642, 667, 703, 710, 755, 819, 840, 859, 886, 929, 933, 952, 982, 988, 1006, 1018, 1030, 1050, 1055, 1098, 1107, 1132, 1171, 1174, 1180, 1204, 1217, 1236, 1279, 1311, 1323, 1335, 1347, 1353, 1377, 1417, 1447, 1457, 1475, 1480, 1484, 1492, 1534, 1632, 1653, 3027, 3040, 3043, 3045, 3081, 3092, 3106, 3146, 3148, 3160, 3170, 3180, 3187, 3197, 3207
Zero-point energy: 149.0 kcal/mol
Entropy at 298.15 K (vibrations below 60 cm^-1 counted as 60): 522.6 J/(mol K)
Rotational constants (GHz): 0.503, 0.328, 0.221

CC(=O)c1cc(N(C)P(C)C)[nH]n1, C8H14N3OP

27
CC(=O)c1cc(N(C)P(C)C)[nH]n1 C8H14N3OP
H -3.5342 -1.0969 -2.8006
C 2.3138 0.0170 0.8540
H 0.9707 -0.0420 -1.8994
N 1.1667 -0.0594 -0.9147
H -3.5721 1.2775 -0.5824
H 5.6165 0.2645 1.8217
C -2.9955 -1.2690 -1.8682
H -2.4987 -2.2350 -1.9340
C 0.9680 -0.0981 1.2695
C -2.8488 1.4733 -1.3746
H -1.5558 -1.1667 1.7093
H 5.0074 -0.5906 0.3750
H -2.9452 -0.5495 0.8161
O 3.3748 0.0709 2.9343
H -3.3910 1.7022 -2.2926
H 4.8710 1.1505 0.4626
C 3.5029 0.1055 1.7256
H -2.2502 2.3430 -1.1080
H -1.8604 0.5780 1.6462
C 4.8444 0.2400 1.0596
H 0.6048 -0.1374 2.2788
C -1.9093 -0.3530 1.0762
H -3.7193 -1.2898 -1.0534
P -1.7431 0.0480 -1.6877
N -1.1059 -0.2827 -0.1340
C 0.2542 -0.1455 0.0901
N 2.4341 0.0450 -0.4697

Harmonic vibrations (cm^-1): 24, 43, 66, 96, 104, 131, 135, 178, 186, 213, 216, 229, 271, 279, 306, 354, 385, 450, 513, 523, 565, 589, 645, 697, 699, 711, 721, 785, 830, 852, 872, 911, 953, 969, 1001, 1031, 1047, 1097, 1137, 1148, 1175, 1214, 1274, 1320, 1333, 1338, 1393, 1438, 1455, 1463, 1464, 1469, 1477, 1478, 1478, 1494, 1498, 1515, 1527, 1624, 1745, 3020, 3030, 3034, 3056, 3089, 3117, 3118, 3129, 3130, 3136, 3146, 3168, 3291, 3659
Zero-point energy: 137.6 kcal/mol
Entropy at 298.15 K (vibrations below 60 cm^-1 counted as 60): 515.4 J/(mol K)
Rotational constants (GHz): 1.947, 0.317, 0.294